# Calculated geometry and vibrations (isolated molecules, Å, at the energy minimum)

## CC(=O)OC(O)(O)Cc1ccccc1, C10H12O4

Frequencies (harmonic, cm-1): 28, 47, 50, 76, 108, 130, 176, 234, 294, 321, 358, 377, 412, 423, 468, 514, 530, 558, 601, 628, 629, 651, 688, 710, 767, 815, 853, 859, 901, 931, 963, 987, 1000, 1005, 1020, 1039, 1052, 1077, 1098, 1119, 1158, 1173, 1201, 1231, 1238, 1283, 1326, 1342, 1364, 1375, 1418, 1478, 1481, 1486, 1489, 1524, 1536, 1634, 1656, 1756, 3067, 3079, 3134, 3143, 3174, 3181, 3184, 3190, 3198, 3207, 3762, 3778
Zero-point energy: 5.688 eV
Entropy at 298.15 K (vibrations below 60 cm^-1 counted as 60): 481.1 J/(mol K)
Rotational constants (GHz): 1.224, 0.450, 0.393

26
CC(=O)OC(O)(O)Cc1ccccc1 C10H12O4
C -1.1646 0.8432 1.0006
H -2.0117 0.1966 1.2206
H -0.6316 -1.4011 -4.1458
H 1.4383 -2.8375 2.1689
C 1.3913 -1.7656 2.0371
C 0.1205 0.2107 1.4562
H -2.4908 1.7808 -1.7395
H -1.3298 1.7976 1.4981
O -0.9627 -0.1385 -1.1566
C -0.6633 -1.4667 -3.0646
C -0.9405 -0.1150 -2.4882
H 3.3086 1.0115 2.3035
O -2.4796 1.5752 -0.7976
C 2.5142 -0.9828 2.2793
C 2.4402 0.3963 2.1136
H 3.4386 -1.4427 2.5989
C -1.2097 1.1364 -0.4843
O -0.2143 2.0312 -0.8087
H -0.2540 2.1742 -1.7621
H -1.4417 -2.1592 -2.7509
C 1.2507 0.9884 1.7058
O -1.1234 0.8935 -3.1424
H 0.2837 -1.8356 -2.6767
H 1.1975 2.0596 1.5695
C 0.2034 -1.1697 1.6279
H -0.6692 -1.7808 1.4373

## CC(=O)C[SiH2]C[S@@](C)=O, C5H12O2SSi

Frequencies (harmonic, cm-1): 39, 87, 102, 112, 135, 152, 171, 228, 258, 289, 348, 364, 391, 492, 522, 567, 611, 668, 695, 709, 757, 765, 819, 851, 897, 958, 969, 973, 988, 1028, 1070, 1106, 1138, 1142, 1176, 1276, 1335, 1396, 1415, 1450, 1458, 1467, 1480, 1485, 1748, 2232, 2281, 3040, 3042, 3053, 3054, 3114, 3124, 3124, 3149, 3158, 3170
Zero-point energy: 4.440 eV
Entropy at 298.15 K (vibrations below 60 cm^-1 counted as 60): 449.3 J/(mol K)
Rotational constants (GHz): 1.477, 1.038, 0.800

21
CC(=O)C[SiH2]C[S@@](C)=O C5H12O2SSi
H 0.3771 -0.6273 3.4222
C 0.5386 -1.1324 2.4709
H -0.5755 1.0186 1.5732
H -0.3994 -1.3188 1.9510
C 0.4334 1.3157 1.2836
C -0.4918 -1.6414 -1.8834
H 1.7497 1.8388 -1.1098
H -0.0631 3.2754 -0.5173
O 1.5859 -0.7332 0.0863
H 1.0874 -2.0580 2.6258
S 1.5600 -0.0867 1.4325
C -1.0377 -0.5418 -1.0225
H -1.8054 1.3888 -1.3736
H 0.5528 -1.4385 -2.1105
H -1.0498 -1.6678 -2.8214
O -1.6334 -0.7594 0.0156
H -0.5808 -2.5943 -1.3722
C -0.8533 0.8727 -1.5073
H -0.5847 0.9062 -2.5635
Si 0.4034 1.8716 -0.5191
H 0.7866 2.1117 1.9392

## NC[C@@]1(C=O)S[C@@H]2CCS[C@@H](Cl)C[C@@]21N, C9H15ClN2OS2

Frequencies (harmonic, cm-1): 40, 56, 93, 106, 117, 152, 185, 208, 234, 243, 272, 276, 303, 319, 323, 349, 369, 387, 399, 424, 437, 468, 522, 546, 597, 620, 684, 721, 739, 764, 846, 856, 876, 893, 906, 917, 950, 970, 992, 1036, 1052, 1066, 1083, 1114, 1130, 1138, 1156, 1165, 1198, 1235, 1247, 1271, 1285, 1308, 1323, 1328, 1354, 1366, 1391, 1395, 1401, 1415, 1466, 1475, 1483, 1495, 1658, 1665, 1752, 2932, 3031, 3033, 3048, 3055, 3069, 3085, 3102, 3104, 3120, 3140, 3483, 3500, 3575, 3589
Zero-point energy: 6.601 eV
Entropy at 298.15 K (vibrations below 60 cm^-1 counted as 60): 519.6 J/(mol K)
Rotational constants (GHz): 0.667, 0.347, 0.324

30
NC[C@@]1(C=O)S[C@@H]2CCS[C@@H](Cl)C[C@@]21N C9H15ClN2OS2
H 2.6939 -1.1290 -1.3803
S 1.0001 1.1701 -1.8941
H -0.6080 -2.1926 -1.0680
Cl -2.7780 -1.9227 -0.0413
H 2.2338 2.2588 0.3340
H 2.1796 -2.1641 0.6363
S -2.9301 0.6388 1.4656
C -2.0138 -0.8833 1.2286
C 2.7421 -0.5673 -0.4509
C 1.7755 1.3330 0.7267
H 0.5715 -1.5257 -1.9748
C 1.4758 0.3038 -0.3408
H -0.7956 2.1966 0.2636
C 0.0914 -0.4398 -0.3154
H -3.3638 2.3539 -0.0126
O 1.6302 1.1677 1.9151
H -2.1978 -1.4202 2.1566
N 0.2782 -1.7065 -1.0206
H -1.2433 0.1503 -1.9731
H -1.4217 2.5751 -1.3282
H 3.6094 0.0945 -0.5278
C -0.4984 -0.7555 1.0646
H -0.0529 -1.7018 1.3763
H -3.2835 0.8303 -0.8861
C -0.6200 0.6218 -1.2129
N 2.9359 -1.4921 0.6448
C -2.7794 1.4420 -0.1362
H -0.1908 -0.0064 1.7887
C -1.3617 1.7857 -0.5753
H 2.9211 -1.0154 1.5375

## NC[C@@]1(C=O)S[C@@H]2CCS[C@H](Cl)C[C@]21N, C9H15ClN2OS2

Frequencies (harmonic, cm-1): 53, 72, 73, 132, 169, 174, 199, 224, 232, 255, 267, 279, 297, 304, 333, 343, 355, 389, 405, 415, 445, 458, 522, 574, 601, 670, 686, 716, 726, 765, 796, 863, 896, 897, 926, 949, 970, 985, 1002, 1021, 1063, 1086, 1093, 1111, 1135, 1138, 1186, 1195, 1198, 1206, 1234, 1254, 1279, 1302, 1322, 1337, 1345, 1350, 1384, 1393, 1416, 1431, 1462, 1475, 1484, 1506, 1650, 1662, 1764, 2990, 3019, 3032, 3044, 3072, 3078, 3086, 3091, 3097, 3108, 3139, 3468, 3494, 3554, 3581
Zero-point energy: 6.618 eV
Entropy at 298.15 K (vibrations below 60 cm^-1 counted as 60): 513.8 J/(mol K)
Rotational constants (GHz): 0.647, 0.334, 0.283

30
NC[C@@]1(C=O)S[C@@H]2CCS[C@H](Cl)C[C@]21N C9H15ClN2OS2
Cl -2.5987 1.8858 -2.3030
N -0.4182 0.8865 1.7503
H 1.8834 1.8519 1.0061
C -1.0944 1.4384 -1.4471
C -0.1126 -1.4194 0.9892
H -0.4382 1.0143 -2.2042
H -1.7409 -2.3995 0.0361
H -0.0505 -1.1913 3.2081
O -1.5308 -2.4251 2.6366
C 1.4317 2.4901 -1.0070
N -0.1480 -2.3375 -1.3122
H 0.4135 0.8280 2.3279
H 1.5939 2.1493 -2.0311
H 1.1058 -0.1835 -1.1355
S 1.7289 -1.2532 0.9178
C 1.9306 1.4521 -0.0073
S -0.3120 2.9662 -0.8540
H -1.7647 -0.4855 -0.9187
C -0.2652 0.0799 0.5450
H 0.8328 -2.5907 -1.3302
H 2.9835 1.2485 -0.2219
H -0.4309 -3.4620 0.4943
C 1.1516 0.1615 -0.1032
C -0.6076 -1.6857 2.3999
H -0.5313 1.8587 1.4853
C -1.4380 0.4034 -0.3843
H 1.9760 3.4264 -0.8851
C -0.6541 -2.4876 0.0501
H -2.2690 0.7678 0.2191
H -0.6266 -2.9877 -1.9210

## NC[C@@]1(C=O)S[C@H]2CCS[C@@H](Cl)C[C@@]21N, C9H15ClN2OS2

Frequencies (harmonic, cm-1): 64, 66, 81, 118, 141, 156, 198, 204, 223, 230, 260, 270, 293, 298, 325, 332, 354, 391, 412, 425, 455, 460, 512, 572, 640, 662, 682, 724, 757, 785, 795, 859, 870, 900, 929, 939, 952, 969, 1015, 1028, 1062, 1068, 1088, 1106, 1120, 1141, 1175, 1198, 1206, 1232, 1247, 1255, 1283, 1304, 1324, 1337, 1345, 1356, 1381, 1397, 1418, 1424, 1463, 1481, 1484, 1508, 1654, 1658, 1763, 2935, 3032, 3036, 3046, 3067, 3071, 3078, 3088, 3099, 3108, 3149, 3466, 3501, 3555, 3592
Zero-point energy: 6.611 eV
Entropy at 298.15 K (vibrations below 60 cm^-1 counted as 60): 518.3 J/(mol K)
Rotational constants (GHz): 0.632, 0.357, 0.292

30
NC[C@@]1(C=O)S[C@H]2CCS[C@@H](Cl)C[C@@]21N C9H15ClN2OS2
C -0.0030 -0.0412 -0.2680
C 0.4907 1.4092 -0.1419
H 1.6346 -2.2349 0.4608
Cl 2.1300 3.2790 0.8765
H -0.3322 2.0882 0.0609
C 2.3720 -0.8521 1.9420
C -2.0629 -0.3482 -1.8832
H -0.2823 -0.3275 1.8853
C 1.2701 -1.7230 1.3522
H 1.0087 -2.4944 2.0819
C 1.5232 1.6000 0.9573
H -3.5035 0.4630 0.1599
S -1.4376 -1.8718 0.4559
H -2.4413 1.0451 -3.3363
C -2.4309 0.5820 0.3969
H 3.2622 -1.4484 2.1407
N -1.8999 0.9701 -2.4865
H 1.6877 -0.5385 -1.2678
O -2.0719 1.2821 1.3129
C -1.5295 -0.2678 -0.4717
H -0.9269 1.0918 -2.7402
H 0.4830 -1.6298 -1.4598
S 2.9579 0.4883 0.8726
H 2.0556 -0.4115 2.8890
H -3.1280 -0.5862 -1.8386
H -1.5660 -1.1559 -2.4230
C 0.0344 -0.9192 1.0251
H 1.0777 1.4894 1.9437
H 0.9402 1.6996 -1.0915
N 0.6879 -0.6375 -1.4051

## NC[C@@]1(C=O)S[C@H]2CCS[C@@H](Cl)C[C@]21N, C9H15ClN2OS2

Frequencies (harmonic, cm-1): 37, 83, 87, 98, 130, 182, 189, 203, 232, 254, 259, 300, 314, 323, 329, 350, 366, 372, 404, 424, 441, 490, 511, 551, 625, 652, 699, 735, 754, 788, 803, 850, 886, 889, 910, 945, 967, 975, 991, 1031, 1033, 1065, 1084, 1094, 1124, 1156, 1172, 1202, 1221, 1235, 1248, 1261, 1270, 1318, 1325, 1332, 1337, 1356, 1368, 1398, 1410, 1433, 1478, 1488, 1507, 1524, 1639, 1650, 1756, 3008, 3019, 3038, 3057, 3065, 3069, 3095, 3097, 3106, 3114, 3122, 3471, 3505, 3565, 3592
Zero-point energy: 6.623 eV
Entropy at 298.15 K (vibrations below 60 cm^-1 counted as 60): 514.7 J/(mol K)
Rotational constants (GHz): 0.742, 0.313, 0.284

30
NC[C@@]1(C=O)S[C@H]2CCS[C@@H](Cl)C[C@]21N C9H15ClN2OS2
H -0.1535 2.9965 -1.8370
N -1.2830 -1.0579 -0.7361
H 3.1026 -1.2971 0.4219
H -1.6336 -0.7603 2.4640
H -0.0305 -0.5327 -3.0200
C 0.0115 0.9301 -1.3448
C -0.3685 0.3738 1.1227
N -1.9741 2.2589 -0.9620
H -1.3645 -1.8688 -0.1353
H -2.3312 3.1146 -0.5598
H 2.2028 -2.3709 2.5083
C 1.6423 -2.3338 1.5757
C -0.4129 0.4532 -2.7241
H 0.4939 0.9909 1.3689
C -0.5136 2.3198 -1.0560
C -0.5728 -0.6720 2.2396
S -0.1251 -2.3892 1.9505
C -0.1975 -0.1965 -0.2860
H -2.1506 -0.5334 -0.6861
Cl 0.1600 -0.0387 3.7618
H 2.1189 -0.2517 1.4095
C 1.2272 -0.8103 -0.4555
O -1.0718 1.1276 -3.4810
C 2.0775 -1.1262 0.7612
H -0.1098 2.6681 -0.1074
H -2.3541 2.1871 -1.8976
S 1.8364 0.7078 -1.3043
H 1.1946 -1.6496 -1.1513
H -1.2433 1.0238 1.1254
H 1.8227 -3.2632 1.0348